# Isomers of C7H15O2P, calculated (gas phase, 298.15 K, ±0.8 kJ/mol)

isomer	enthalpy above the lowest of these (kJ/mol)
CP(C)/C=C(\O)CCCO	0
CP(C)/C=C(/O)CCCO	8